Calculated bonds broken and formed (gas phase, 298.15 K, bond dissociation enthalpies in kcal/mol, from a machine-learned potential, ±0.5 kcal/mol):

SCN=CCC1CC1 + N (ammonia) -> NCN=CCC1CC1 + S (hydrogen sulfide); broken C-S in SCN=CCC1CC1 62.8, N-H in N (ammonia) 107.2; formed C-N in NCN=CCC1CC1 77.0, S-H in S (hydrogen sulfide) 90.9; ΔH 170.0 - 167.9 = 2.1 kcal/mol

N#CCOC(=O)NCO + N (ammonia) -> NO (hydroxylamine) + CNC(=O)OCC#N; broken O-C in N#CCOC(=O)NCO 93.5, N-H in N (ammonia) 107.2; formed O-N in NO (hydroxylamine) 63.6, C-H in CNC(=O)OCC#N 94.8; ΔH 200.7 - 158.4 = 42.3 kcal/mol

CCOc1cnncn1 + Br (hydrogen bromide) -> BrCOc1cnncn1 + C (methane); broken C-C in CCOc1cnncn1 90.7, Br-H in Br (hydrogen bromide) 87.2; formed C-Br in BrCOc1cnncn1 67.7, C-H in C (methane) 104.7; ΔH 177.9 - 172.4 = 5.5 kcal/mol

CC(=O)NC1CCCCC1S + CCl (chloromethane) -> CC(=O)NC1CCC(C)CC1S + Cl (hydrogen chloride); broken C-H in CC(=O)NC1CCCCC1S 98.5, C-Cl in CCl (chloromethane) 83.6; formed C-C in CC(=O)NC1CCC(C)CC1S 88.8, H-Cl in Cl (hydrogen chloride) 103.0; ΔH 182.1 - 191.8 = -9.7 kcal/mol